Computed enthalpies of isomers (gas phase, 298.15 K):

C4H7NO3Si (±0.19 kcal/mol)

| isomer | relative enthalpy (kcal/mol) |
| --- | --- |
| O=C[C@@H]([SiH3])/C=C\[N+](=O)[O-] | 0.0 |
| O=C[C@@H]([SiH3])/C=C/[N+](=O)[O-] | 0.8 |

C6H9NOS (±0.19 kcal/mol)

| isomer | relative enthalpy (kcal/mol) |
| --- | --- |
| NC(=O)/C(=C\S)C1CC1 | 0.0 |
| NC(=O)/C(=C/S)C1CC1 | 1.1 |

C17H22O6S (±0.3 kcal/mol)

| isomer | relative enthalpy (kcal/mol) |
| --- | --- |
| CO[C@@]12CCC[C@]1([C@@H](O)c1ccc(S(C)(=O)=O)c(C(=O)O)c1)CC2 | 0.0 |
| CO[C@@]12CCC[C@]1([C@H](O)c1ccc(S(C)(=O)=O)c(C(=O)O)c1)CC2 | 0.2 |
| CO[C@@]12CCC[C@@]1([C@H](O)c1ccc(S(C)(=O)=O)c(C(=O)O)c1)CC2 | 33.8 |
| CO[C@@]12CCC[C@@]1([C@@H](O)c1ccc(S(C)(=O)=O)c(C(=O)O)c1)CC2 | 34.1 |

C6H8F2 (±0.18 kcal/mol)

| isomer | relative enthalpy (kcal/mol) |
| --- | --- |
| C=C(C)/C=C/C(F)F | 0.0 |
| C=C(C)/C=C\C(F)F | 3.9 |

C7H15NO3S (±0.2 kcal/mol)

| isomer | relative enthalpy (kcal/mol) |
| --- | --- |
| NS(=O)(=O)[C@@H]1CCC[C@H](CO)C1 | 0.0 |
| NS(=O)(=O)[C@@H]1CCC[C@@H](CO)C1 | 1.8 |

C13H19NO2 (±0.7 kcal/mol)

| isomer | relative enthalpy (kcal/mol) |
| --- | --- |
| CC(C)COC(=O)NCCc1ccccc1 | 0.0 |
| CC(C)(C)CC(=O)OCc1ccc(N)cc1 | 2.2 |
| CC(C)CC(=O)O[C@@H](C)Cc1ccncc1 | 5.5 |
| CC(C)(C)[C@@H](CO)NC(=O)c1ccccc1 | 5.7 |
| CC(=O)Nc1cccc(OCC(C)(C)C)c1 | 7.3 |
| CC(C)(C)c1cccc(C(=O)OCCN)c1 | 7.5 |
| COC(=O)c1cccc(NCC(C)(C)C)c1 | 9.2 |
| CC(=O)O[C@@H](CCc1ccccc1)N(C)C | 15.2 |
| CC(C)COC(=O)c1cccc(N(C)C)c1 | 16.6 |
| COc1ccc(CN(C=O)CC(C)C)cc1 | 22.3 |
| CCC/C(=N\Cc1ccc(OC)cc1)OC | 40.4 |
| COCC/C(=N\Cc1ccc(C)cc1)OC | 43.0 |

C4H9F3N2 (±0.4 kcal/mol)

| isomer | relative enthalpy (kcal/mol) |
| --- | --- |
| NCC(CN)C(F)(F)F | 0.0 |
| NCCNCC(F)(F)F | 5.4 |

C12H14FN3O3S2 (±0.3 kcal/mol)

| isomer | relative enthalpy (kcal/mol) |
| --- | --- |
| O=S(=O)(CF)[C@@H]1C[C@@H]1SC/N=N/c1cccc(/C=N/O)c1 | 0.0 |
| O=S(=O)(CF)[C@@H]1C[C@@H]1SC/N=N/c1cccc(/C=N\O)c1 | 0.6 |